Enthalpies of homolysis (calculated, isolated molecules, 298.15 K, from a machine-learned potential, ±2 kJ/mol)

O=C(O)N1CCOC(c2ccccc2)C1:

bond: radicals formed; enthalpy of homolysis (kJ/mol)
C-H: O=C(O)N1CCOC(c2cc[c]cc2)C1 + hydrogen atom ([H]); 472
C-H: O=C(O)N1CCOC(c2c[c]ccc2)C1 + hydrogen atom ([H]); 471
C-H: O=C(O)N1CCOC(c2[c]cccc2)C1 + hydrogen atom ([H]); 471
O-H: [O]C(=O)N1CCOC(c2ccccc2)C1 + hydrogen atom ([H]); 453
C-O: O=[C]N1CCOC(c2ccccc2)C1 + hydroxyl radical ([OH]); 452
C-C: O=C(O)N1C[CH]OCC1 + phenyl radical ([c]1ccccc1); 426
C-H: O=C(O)N1C[CH]OC(c2ccccc2)C1 + hydrogen atom ([H]); 412
C-N: O=[C]O + c1ccc(C2C[N]CCO2)cc1; 404
C-H: O=C(O)N1[CH]C(c2ccccc2)OCC1 + hydrogen atom ([H]); 398
C-H: O=C(O)N1[CH]COC(c2ccccc2)C1 + hydrogen atom ([H]); 396
C-H: O=C(O)N1CCO[C](c2ccccc2)C1 + hydrogen atom ([H]); 364

COCN=[N+]=[N-]:

C-H: [CH2]OCN=[N+]=[N-] + hydrogen atom ([H]); 408
C-H: CO[CH]N=[N+]=[N-] + hydrogen atom ([H]); 382
C-O: methyl radical ([CH3]) + [N-]=[N+]=NC[O]; 352
C-O: methoxy radical (C[O]) + [CH2]N=[N+]=[N-]; 337
C-N: [CH2]OC + [N]=[N+]=[N-]; 302

NCc1cncnn1:

C-H: NCc1cn[c]nn1 + hydrogen atom ([H]); 462
C-H: NCc1[c]ncnn1 + hydrogen atom ([H]); 439
N-H: [NH]Cc1cncnn1 + hydrogen atom ([H]); 419
C-C: [CH2]N + [c]1cncnn1; 395
C-N: amino radical ([NH2]) + [CH2]c1cncnn1; 315
C-H: N[CH]c1cncnn1 + hydrogen atom ([H]); 315

FC(F)(F)C1CC(S)CO1:

C-F: fluorine atom ([F]) + F[C](F)C1CC(S)CO1; 533
C-H: FC(F)(F)C1[CH]C(S)CO1 + hydrogen atom ([H]); 412
C-H: FC(F)(F)[C]1CC(S)CO1 + hydrogen atom ([H]); 398
C-C: F[C](F)F + SC1C[CH]OC1; 394
C-H: FC(F)(F)C1CC(S)[CH]O1 + hydrogen atom ([H]); 394
C-H: FC(F)(F)C1C[C](S)CO1 + hydrogen atom ([H]); 391
S-H: FC(F)(F)C1CC([S])CO1 + hydrogen atom ([H]); 369
C-S: FC(F)(F)C1C[CH]CO1 + sulfanyl radical ([SH]); 305

NCC1CCN(C(N)=O)CC1:

N-H: [NH]C(=O)N1CCC(CN)CC1 + hydrogen atom ([H]); 445
C-H: NCC1[CH]CN(C(N)=O)CC1 + hydrogen atom ([H]); 422
N-H: [NH]CC1CCN(C(N)=O)CC1 + hydrogen atom ([H]); 415
C-H: NC[C]1CCN(C(N)=O)CC1 + hydrogen atom ([H]); 408
C-N: NCC1CCN([C]=O)CC1 + amino radical ([NH2]); 394
C-H: N[CH]C1CCN(C(N)=O)CC1 + hydrogen atom ([H]); 391
C-H: NCC1C[CH]N(C(N)=O)CC1 + hydrogen atom ([H]); 386
C-N: NCC1CC[N]CC1 + N[C]=O; 376
C-N: amino radical ([NH2]) + [CH2]C1CCN(C(N)=O)CC1; 360
C-C: [CH2]N + NC(=O)N1CC[CH]CC1; 342

CC(COc1ncccc1B(O)O)N1CCc2c1ccnc2S:

B-O: CC(COc1ncccc1[B]O)N1CCc2c1ccnc2S + hydroxyl radical ([OH]); 631
C-B: CC(COc1[c]cccn1)N1CCc2c1ccnc2S + O[B]O; 512
O-H: CC(COc1ncccc1B([O])O)N1CCc2c1ccnc2S + hydrogen atom ([H]); 492
C-H: CC(COc1nc[c]cc1B(O)O)N1CCc2c1ccnc2S + hydrogen atom ([H]); 481
C-H: CC(COc1ncccc1B(O)O)N1CCc2c1[c]cnc2S + hydrogen atom ([H]); 474
C-H: CC(COc1ncc[c]c1B(O)O)N1CCc2c1ccnc2S + hydrogen atom ([H]); 472
C-H: CC(COc1n[c]ccc1B(O)O)N1CCc2c1ccnc2S + hydrogen atom ([H]); 454
C-H: CC(COc1ncccc1B(O)O)N1CCc2c1c[c]nc2S + hydrogen atom ([H]); 449
C-O: CC(C[O])N1CCc2c1ccnc2S + OB(O)c1[c]nccc1; 442
C-H: [CH2]C(COc1ncccc1B(O)O)N1CCc2c1ccnc2S + hydrogen atom ([H]); 424
C-H: CC([CH]Oc1ncccc1B(O)O)N1CCc2c1ccnc2S + hydrogen atom ([H]); 410
C-H: C[C](COc1ncccc1B(O)O)N1CCc2c1ccnc2S + hydrogen atom ([H]); 377
C-H: CC(COc1ncccc1B(O)O)N1[CH]Cc2c1ccnc2S + hydrogen atom ([H]); 371
C-S: CC(COc1ncccc1B(O)O)N1CCc2[c]nccc21 + sulfanyl radical ([SH]); 364
S-H: CC(COc1ncccc1B(O)O)N1CCc2c1ccnc2[S] + hydrogen atom ([H]); 357
C-H: CC(COc1ncccc1B(O)O)N1C[CH]c2c1ccnc2S + hydrogen atom ([H]); 352
C-C: methyl radical ([CH3]) + OB(O)c1cccnc1OC[CH]N1CCc2c1ccnc2S; 341
C-C: C[CH]N1CCc2c1ccnc2S + [CH2]Oc1ncccc1B(O)O; 335
C-O: [CH2]C(C)N1CCc2c1ccnc2S + [O]c1ncccc1B(O)O; 309
C-N: C[CH]COc1ncccc1B(O)O + Sc1nccc2c1CC[N]2; 307

CC(C)(C#N)CCc1ccccc1:

C-C: C[C](C)CCc1ccccc1 + [C]#N; 493
C-H: CC(C)(C#N)CCc1cc[c]cc1 + hydrogen atom ([H]); 473
C-H: CC(C)(C#N)CCc1c[c]ccc1 + hydrogen atom ([H]); 471
C-H: CC(C)(C#N)CCc1[c]cccc1 + hydrogen atom ([H]); 470
C-H: [CH2]C(C)(C#N)CCc1ccccc1 + hydrogen atom ([H]); 431
C-C: [CH2]CC(C)(C)C#N + phenyl radical ([c]1ccccc1); 429
C-H: CC(C)(C#N)[CH]Cc1ccccc1 + hydrogen atom ([H]); 417
C-H: CC(C)(C#N)C[CH]c1ccccc1 + hydrogen atom ([H]); 369
C-C: C[C](C)C#N + [CH2]Cc1ccccc1; 335
C-C: [CH2]C(C)(C)C#N + benzyl radical ([CH2]c1ccccc1); 332
C-C: methyl radical ([CH3]) + C[C](C#N)CCc1ccccc1; 331

Cc1ccc(CN(C)[N+](=O)[O-])cc1:

C-H: Cc1[c]cc(CN(C)[N+](=O)[O-])cc1 + hydrogen atom ([H]); 471
C-H: Cc1c[c]c(CN(C)[N+](=O)[O-])cc1 + hydrogen atom ([H]); 469
C-C: methyl radical ([CH3]) + CN(Cc1cc[c]cc1)[N+](=O)[O-]; 433
C-C: Cc1cc[c]cc1 + [CH2]N(C)[N+](=O)[O-]; 402
C-H: [CH2]N(Cc1ccc(C)cc1)[N+](=O)[O-] + hydrogen atom ([H]); 393
C-H: [CH2]c1ccc(CN(C)[N+](=O)[O-])cc1 + hydrogen atom ([H]); 375
C-H: Cc1ccc([CH]N(C)[N+](=O)[O-])cc1 + hydrogen atom ([H]); 360
C-N: Cc1ccc(C[N][N+](=O)[O-])cc1 + methyl radical ([CH3]); 356
C-N: [CH2]c1ccc(C)cc1 + C[N][N+](=O)[O-]; 306
N-N: C[N]Cc1ccc(C)cc1 + O=[N+][O-]; 202